**Reaction thermochemistry (computed, isolated molecules, 298.15 K, from a machine-learned potential, ±0.03 eV)**

reaction	heat of reaction (eV)	ΔG (eV)
CN(CN)C(=O)C=O + [H][H] (hydrogen) → CN(CN)C(=O)CO	-1.000	-0.617
CN(CN)C(=O)C(O)Cl + Cl (hydrogen chloride) → CN(CN)C(=O)CO + ClCl (chlorine)	1.430	1.376
CS(=O)(=O)CC(=O)N(CN)CCl + Cl (hydrogen chloride) → CN(CN)C(=O)CS(C)(=O)=O + ClCl (chlorine)	1.285	1.261
CN(CN)C(=O)C(Cl)S(C)(=O)=O + Cl (hydrogen chloride) → CN(CN)C(=O)CS(C)(=O)=O + ClCl (chlorine)	0.856	0.857
CN(C(=O)CBr)C(O)Cl + Cl (hydrogen chloride) → CN(CO)C(=O)CBr + ClCl (chlorine)	1.380	1.313
CN(CO)C(=O)CCl + Br (hydrogen bromide) → CN(CO)C(=O)CBr + Cl (hydrogen chloride)	-0.115	-0.112